## Geometry and vibrations (calculated, isolated molecules, Å, at the energy minimum)

### C=C[C@H]([SiH3])C[C@@H](C=C)c1ccco1, C11H16OSi

29
C11H16OSi
H 0.13 1.92 0.30
O -1.41 0.86 -1.60
H -1.80 1.09 -3.62
C 1.54 0.28 0.13
H -1.34 -2.35 -1.05
H 2.38 -3.05 0.79
H 1.98 -2.28 -0.84
C 1.89 -1.00 0.83
C -0.97 0.11 0.66
H -3.53 0.93 2.88
H 3.42 1.73 1.53
Si 3.01 1.44 0.14
H 1.32 0.05 -0.92
C -1.66 0.37 -2.85
H -0.80 -0.85 1.16
C 0.31 0.95 0.77
C -2.12 0.81 1.32
C -2.72 0.38 2.43
H 4.15 0.84 -0.58
H 2.01 -0.93 1.91
H 0.50 1.15 1.83
C -1.67 -0.99 -2.82
H -2.41 -0.54 2.91
C -1.41 -1.36 -1.46
C 2.09 -2.17 0.23
C -1.27 -0.20 -0.77
H -2.44 1.74 0.86
H -1.84 -1.64 -3.66
H 2.64 2.72 -0.52

Frequencies (harmonic, cm-1): 33, 44, 54, 66, 70, 99, 135, 157, 184, 208, 248, 284, 303, 360, 403, 470, 483, 592, 610, 618, 638, 669, 695, 742, 760, 817, 817, 876, 885, 899, 924, 926, 936, 940, 958, 963, 965, 971, 1019, 1022, 1027, 1038, 1085, 1099, 1111, 1156, 1179, 1184, 1228, 1240, 1265, 1281, 1315, 1319, 1324, 1359, 1370, 1420, 1457, 1461, 1487, 1552, 1642, 1680, 1691, 2238, 2242, 2256, 3020, 3030, 3059, 3080, 3122, 3141, 3142, 3155, 3235, 3236, 3256, 3267, 3292
Zero-point energy: 6.422 eV
Entropy at 298.15 K (vibrations below 60 cm^-1 counted as 60): 512.5 J/(mol K)
Rotational constants (GHz): 0.795, 0.496, 0.418

### C=C[C@H]([SiH3])C[C@H](C=C)c1cccs1, C11H16SSi

29
C11H16SSi
H 0.10 1.52 -1.70
C 0.98 1.14 -1.17
H 0.39 0.17 -3.70
H 1.43 0.30 0.78
S -1.22 0.15 2.97
C 1.17 -0.36 -3.17
H -1.98 -0.94 -2.01
Si 2.24 2.53 -1.11
H -2.28 1.07 0.28
H 2.32 -0.58 -1.45
H 0.25 1.59 0.83
C -0.78 -0.87 1.65
C -2.41 -0.14 -1.43
H -3.31 0.32 -1.79
H 1.64 -1.19 -3.69
C 0.57 0.72 0.25
C -1.83 0.26 -0.29
H -1.50 -1.00 5.10
H -0.41 -2.97 1.39
H -0.27 -1.16 -0.36
C -1.26 -1.16 4.07
H 1.70 3.66 -0.32
C -0.57 -0.32 0.27
H -0.90 -3.29 3.96
H 3.48 2.05 -0.48
C -0.94 -2.34 3.45
C 1.54 -0.01 -1.94
H 2.54 3.00 -2.48
C -0.67 -2.16 2.06

Frequencies (harmonic, cm-1): 20, 32, 64, 71, 77, 80, 136, 155, 171, 202, 254, 283, 306, 314, 360, 459, 463, 524, 582, 591, 618, 633, 659, 673, 705, 738, 772, 824, 838, 852, 874, 912, 914, 926, 938, 941, 962, 963, 974, 1017, 1023, 1042, 1061, 1084, 1098, 1100, 1140, 1194, 1211, 1228, 1252, 1289, 1309, 1323, 1324, 1350, 1368, 1399, 1457, 1460, 1483, 1486, 1577, 1680, 1690, 2239, 2243, 2258, 3018, 3032, 3047, 3067, 3123, 3134, 3143, 3144, 3206, 3224, 3234, 3235, 3256
Zero-point energy: 6.330 eV
Entropy at 298.15 K (vibrations below 60 cm^-1 counted as 60): 521.5 J/(mol K)
Rotational constants (GHz): 1.010, 0.330, 0.299

### C=CC[C@H](C=C)C[C@H](C#N)C=C, C11H15N

27
C11H15N
H -2.96 -0.68 -0.14
H 3.16 0.05 -1.21
H -2.20 -2.95 1.76
C 0.79 0.70 1.59
C -0.53 0.94 -0.51
C -2.69 -2.44 0.94
H 2.65 0.72 2.57
H 2.33 -0.73 1.47
H -1.95 0.60 1.79
C -0.20 0.03 0.68
C -1.47 -0.33 1.46
C 1.99 0.21 1.89
C 0.33 2.24 -2.40
N 0.01 3.01 -3.20
H 0.55 -0.51 -2.72
H 0.47 1.64 2.03
C -2.44 -1.16 0.68
H -3.39 -3.01 0.35
H 1.49 1.67 -0.77
H 2.81 -1.36 -2.36
H -1.29 0.47 -1.14
H 0.24 -0.90 0.31
H -1.18 -0.87 2.36
C 1.24 0.00 -2.06
C 2.47 -0.46 -1.87
C 0.70 1.24 -1.39
H -0.94 1.88 -0.15

Frequencies (harmonic, cm-1): 30, 45, 72, 81, 90, 94, 122, 183, 223, 234, 281, 315, 341, 391, 409, 447, 474, 526, 566, 656, 683, 706, 830, 853, 906, 941, 943, 951, 957, 961, 1003, 1016, 1021, 1025, 1046, 1047, 1102, 1108, 1160, 1187, 1238, 1257, 1289, 1301, 1316, 1323, 1325, 1330, 1350, 1373, 1389, 1458, 1460, 1464, 1491, 1492, 1689, 1692, 1695, 2288, 3018, 3036, 3049, 3064, 3081, 3093, 3125, 3141, 3143, 3147, 3155, 3161, 3235, 3236, 3244
Zero-point energy: 6.272 eV
Entropy at 298.15 K (vibrations below 60 cm^-1 counted as 60): 492.0 J/(mol K)
Rotational constants (GHz): 1.083, 0.556, 0.478

### C=CC[C@H](C=C)C[C@@H](C#N)C=C, C11H15N

27
C11H15N
H 1.49 1.36 2.92
H 0.43 0.78 -2.37
H -0.60 -3.70 2.12
C -1.14 -1.41 0.73
C -0.26 -0.91 -0.43
H -1.57 -4.85 1.04
H 1.92 0.30 -1.59
H 2.13 2.67 -0.63
H 2.02 0.01 0.98
C 1.12 0.61 0.99
H -0.06 1.95 2.10
H -0.83 -0.96 -1.36
H -0.57 -1.37 1.66
C -1.61 -2.82 0.49
C 0.83 1.34 2.06
N -3.20 0.20 1.00
H 0.42 3.05 -3.14
H 0.58 -1.60 -0.52
C 1.05 0.95 -1.49
C 1.08 3.30 -2.32
H 1.41 4.33 -2.25
C -2.30 -0.51 0.90
C 1.48 2.38 -1.45
H -0.59 1.19 -0.12
C -1.24 -3.84 1.26
C 0.26 0.52 -0.24
H -2.25 -2.98 -0.36

Frequencies (harmonic, cm-1): 28, 49, 67, 72, 77, 111, 114, 175, 216, 250, 275, 304, 316, 379, 411, 449, 498, 539, 576, 635, 684, 729, 810, 842, 912, 939, 949, 949, 954, 961, 1007, 1015, 1021, 1024, 1044, 1081, 1094, 1115, 1159, 1183, 1224, 1256, 1274, 1300, 1318, 1322, 1324, 1345, 1358, 1372, 1380, 1458, 1461, 1468, 1483, 1493, 1692, 1694, 1695, 2288, 3010, 3032, 3043, 3066, 3070, 3087, 3118, 3142, 3144, 3148, 3159, 3165, 3236, 3236, 3244
Zero-point energy: 6.268 eV
Entropy at 298.15 K (vibrations below 60 cm^-1 counted as 60): 494.6 J/(mol K)
Rotational constants (GHz): 1.444, 0.458, 0.452